**Conformers of C[C@@](C#C[C@@]12CC[C@@H]1CC[C@H]2CN)(CB(O)O)Oc1nn[nH]n1 (calculated, isolated molecules, atoms numbered as in the SMILES, hydrogens last, ±0.004 eV)**

conformer,shape,relative energy (eV)
1,C10-C11-C12-N13 -178°; C11-C12-N13-H39 62°; C1-C2-C14-B15 62°; C2-C14-B15-O16 32°; C14-B15-O16-H43 0°,0.000
2,C10-C11-C12-N13 59°; C11-C12-N13-H39 71°; C1-C2-C14-B15 61°; C2-C14-B15-O16 39°; C14-B15-O16-H43 0°,0.083
3,C10-C11-C12-N13 -159°; C11-C12-N13-H39 -75°; C1-C2-C14-B15 61°; C2-C14-B15-O16 38°; C14-B15-O16-H43 -1°,0.084
4,C10-C11-C12-N13 54°; C11-C12-N13-H39 57°; C1-C2-C14-B15 177°; C2-C14-B15-O16 42°; C14-B15-O16-H43 -4°,0.134
5,C10-C11-C12-N13 -162°; C11-C12-N13-H39 -80°; C1-C2-C14-B15 -176°; C2-C14-B15-O16 131°; C14-B15-O16-H43 -1°,0.196